**Car cut from copper, Cu64, computed**

Root-mean-square spreads of the atoms along three axes (Å): as cut 4.1 × 3.3 × 2.2, relaxed 2.9 × 2.5 × 2.1

Energy released: 26.8 eV, error not measured

* * *

**Letter cut from zinc sulfide, Zn10S10**

Root-mean-square spreads of the atoms along three axes (Å): as cut 3.9 × 2.8 × 0.9, relaxed 2.5 × 2.2 × 1.1

Energy released: 16.9 eV, ±2%

As cut (Å):
Zn (-5.37, 0.04, -0.01); Zn (-5.39, -0.02, 5.42); S (-4.03, -1.34, 4.04); S (-4.05, 1.35, 1.37); S (-4.04, 1.35, 6.72); Zn (-2.73, -0.01, 2.70); Zn (-2.70, -0.00, 8.06); S (-1.31, -1.35, 6.71); Zn (0.03, 0.01, 5.37); S (1.33, -1.33, 4.06); S (1.29, 1.35, 6.75); Zn (2.67, -0.02, 2.71); Zn (2.69, 0.00, 8.07); S (4.08, -1.38, 1.32); S (4.04, -1.34, 6.74); S (4.06, 1.36, 4.05); S (4.00, 1.36, 9.41); Zn (5.36, -0.03, 0.01); Zn (5.36, -0.01, 5.37); Zn (5.41, -0.02, 10.75)

Relaxed (Å):
Zn -2.78 0.73 2.04
Zn -1.68 2.58 4.15
S -1.24 0.08 3.94
S -1.48 2.71 1.87
S -1.74 3.60 6.06
Zn 0.14 1.27 2.53
Zn -0.89 1.80 6.94
S -1.56 -0.19 7.84
Zn -0.29 -0.73 5.89
S 0.89 -2.74 6.06
S 1.41 1.02 6.41
Zn 2.02 -2.85 4.14
Zn 0.26 -0.67 8.96
S 2.07 -3.21 1.97
S 3.60 -1.48 5.28
S 2.39 1.03 2.34
S 2.24 -1.26 9.47
Zn 2.32 -1.11 1.89
Zn 2.51 0.44 4.56
Zn 2.50 -1.04 7.29